# Vibrations of O=C(CCc1ccccc1)SC[C@H]1CO1, C12H14O2S (computed, isolated molecules, harmonic)

Frequencies (harmonic, cm-1): 22, 26, 47, 53, 68, 83, 126, 181, 191, 250, 315, 337, 353, 395, 411, 423, 496, 501, 558, 585, 628, 711, 717, 762, 766, 779, 809, 860, 861, 871, 898, 940, 970, 980, 988, 1006, 1007, 1019, 1050, 1065, 1078, 1109, 1114, 1155, 1172, 1180, 1194, 1200, 1214, 1218, 1236, 1267, 1301, 1330, 1352, 1368, 1373, 1438, 1462, 1475, 1486, 1496, 1533, 1536, 1632, 1654, 1739, 3050, 3057, 3077, 3102, 3110, 3115, 3139, 3164, 3166, 3173, 3184, 3193, 3205, 3207
Zero-point energy: 147.8 kcal/mol
Entropy at 298.15 K (vibrations below 60 cm^-1 counted as 60): 512.8 J/(mol K)
Rotational constants (GHz): 0.669, 0.474, 0.341